Vibrations (calculated, isolated molecules, harmonic)

**SCC=C=Cc1cccs1, C8H8S2**

Frequencies (harmonic, cm-1): 28, 35, 84, 118, 164, 252, 277, 293, 344, 453, 505, 536, 578, 654, 674, 698, 707, 765, 772, 810, 841, 871, 894, 914, 972, 1041, 1062, 1099, 1123, 1201, 1222, 1242, 1268, 1310, 1376, 1441, 1477, 1489, 1577, 2010, 2699, 3070, 3132, 3152, 3154, 3209, 3225, 3255
Zero-point energy: 83.0 kcal/mol
Entropy at 298.15 K (vibrations below 60 cm^-1 counted as 60): 427.9 J/(mol K)
Rotational constants (GHz): 2.207, 0.472, 0.400

**C[C@H](CN)c1c(P(C)C)c(F)c(P(C)C)c2c(Cl)ncnc12, C15H21ClFN3P2**

Frequencies (harmonic, cm-1): 31, 34, 40, 48, 62, 89, 97, 124, 137, 151, 159, 165, 175, 186, 188, 194, 206, 212, 227, 244, 250, 259, 269, 279, 295, 307, 316, 330, 360, 363, 394, 410, 432, 453, 482, 489, 535, 576, 583, 673, 683, 686, 689, 706, 712, 728, 733, 792, 829, 832, 841, 851, 866, 886, 896, 909, 920, 929, 935, 944, 970, 971, 975, 989, 1070, 1080, 1114, 1142, 1157, 1176, 1211, 1246, 1284, 1307, 1314, 1317, 1320, 1331, 1336, 1350, 1357, 1399, 1401, 1414, 1421, 1429, 1464, 1466, 1467, 1473, 1474, 1477, 1481, 1485, 1491, 1499, 1514, 1520, 1563, 1585, 1601, 1656, 3033, 3034, 3034, 3036, 3038, 3042, 3075, 3093, 3105, 3112, 3116, 3119, 3122, 3136, 3147, 3157, 3160, 3163, 3195, 3490, 3577
Zero-point energy: 213.7 kcal/mol
Entropy at 298.15 K (vibrations below 60 cm^-1 counted as 60): 689.5 J/(mol K)
Rotational constants (GHz): 0.287, 0.207, 0.145

**O=[N+]([O-])[C@H]1CCC[C@@H](CO)O1, C6H11NO4**

Frequencies (harmonic, cm-1): 34, 96, 116, 124, 178, 241, 276, 324, 381, 391, 412, 473, 492, 526, 590, 682, 772, 845, 872, 898, 912, 967, 980, 991, 1069, 1086, 1118, 1132, 1159, 1176, 1205, 1241, 1250, 1294, 1312, 1329, 1350, 1379, 1384, 1389, 1404, 1412, 1422, 1448, 1481, 1491, 1503, 1506, 1626, 2993, 3021, 3035, 3041, 3043, 3057, 3094, 3102, 3109, 3125, 3818
Zero-point energy: 114.6 kcal/mol
Entropy at 298.15 K (vibrations below 60 cm^-1 counted as 60): 419.9 J/(mol K)
Rotational constants (GHz): 1.600, 0.834, 0.594

**C=C/C=C\[C@H](OC=C)c1ccc([N+](=O)[O-])cc1, C13H13NO3**

Frequencies (harmonic, cm-1): 18, 32, 50, 56, 100, 106, 134, 147, 165, 190, 235, 254, 279, 335, 346, 396, 416, 450, 469, 519, 532, 572, 632, 640, 676, 693, 710, 717, 761, 800, 842, 851, 856, 870, 906, 922, 938, 981, 983, 989, 990, 1002, 1025, 1030, 1036, 1062, 1126, 1134, 1175, 1200, 1222, 1235, 1264, 1306, 1321, 1333, 1346, 1357, 1373, 1387, 1398, 1436, 1451, 1474, 1534, 1584, 1640, 1650, 1656, 1681, 1701, 3041, 3149, 3152, 3164, 3176, 3182, 3187, 3209, 3225, 3236, 3238, 3247, 3277
Zero-point energy: 147.5 kcal/mol
Entropy at 298.15 K (vibrations below 60 cm^-1 counted as 60): 536.1 J/(mol K)
Rotational constants (GHz): 0.844, 0.235, 0.191

**C=C/C=C(\OC)C(=O)OC(C)=O, C8H10O4**

Frequencies (harmonic, cm-1): 31, 40, 44, 59, 98, 104, 136, 154, 189, 210, 240, 298, 370, 396, 403, 504, 535, 582, 628, 682, 704, 780, 818, 896, 935, 937, 974, 993, 1030, 1032, 1071, 1108, 1174, 1184, 1219, 1242, 1271, 1312, 1379, 1411, 1455, 1479, 1487, 1491, 1500, 1523, 1637, 1682, 1803, 1835, 3051, 3067, 3141, 3143, 3149, 3166, 3185, 3194, 3205, 3247
Zero-point energy: 106.7 kcal/mol
Entropy at 298.15 K (vibrations below 60 cm^-1 counted as 60): 491.4 J/(mol K)
Rotational constants (GHz): 1.090, 0.734, 0.522

**C=C[C@H](S/C=C\C=O)C(=C)C, C9H12OS**

Frequencies (harmonic, cm-1): 22, 63, 88, 107, 109, 135, 149, 170, 230, 265, 307, 367, 380, 401, 457, 514, 540, 612, 662, 698, 733, 750, 812, 894, 933, 949, 956, 969, 1003, 1013, 1021, 1038, 1071, 1096, 1107, 1209, 1230, 1265, 1324, 1339, 1361, 1414, 1425, 1449, 1450, 1487, 1502, 1608, 1689, 1697, 1736, 2928, 3019, 3034, 3099, 3135, 3145, 3148, 3160, 3168, 3197, 3238, 3249
Zero-point energy: 116.3 kcal/mol
Entropy at 298.15 K (vibrations below 60 cm^-1 counted as 60): 471.5 J/(mol K)
Rotational constants (GHz): 1.511, 0.536, 0.471